**Conformers, computed (gas phase, atoms numbered as in the SMILES, hydrogens last, ±0.004 eV)**

CC(=O)Oc1cocc1O

| conformer | shape | energy above the lowest (eV) |
| --- | --- | --- |
| 1 | C1-C2-O4-C5 -175°; C2-O4-C5-C6 142°; C8-C9-O10-H16 -144°; hydrogen bond O10-H···O3 1.87 Å | 0.000 |
| 2 | C1-C2-O4-C5 179°; C2-O4-C5-C6 -178°; C8-C9-O10-H16 178°; hydrogen bond O10-H···O3 1.72 Å | 0.060 |
| 3 | C1-C2-O4-C5 -180°; C2-O4-C5-C6 -1°; C8-C9-O10-H16 -180° | 0.070 |
| 4 | C1-C2-O4-C5 -180°; C2-O4-C5-C6 0°; C8-C9-O10-H16 -1° | 0.132 |

C[S@](=O)/C=C(/O)Cc1ccncc1

| conformer | shape | energy above the lowest (eV) |
| --- | --- | --- |
| 1 | C1-S2-C4-C5 -151°; C4-C5-O6-H18 4°; C4-C5-C7-C8 -105°; C5-C7-C8-C9 70° | 0.000 |
| 2 | C1-S2-C4-C5 -121°; C4-C5-O6-H18 -1°; C4-C5-C7-C8 95°; C5-C7-C8-C9 -103° | 0.023 |
| 3 | C1-S2-C4-C5 -159°; C4-C5-O6-H18 166°; C4-C5-C7-C8 -111°; C5-C7-C8-C9 -111° | 0.027 |
| 4 | C1-S2-C4-C5 91°; C4-C5-O6-H18 -4°; C4-C5-C7-C8 110°; C5-C7-C8-C9 91° | 0.060 |
| 5 | C1-S2-C4-C5 102°; C4-C5-O6-H18 -5°; C4-C5-C7-C8 108°; C5-C7-C8-C9 -91° | 0.061 |

C[S@](=O)/C=C(\O)Cc1ccncc1

| conformer | shape | energy above the lowest (eV) |
| --- | --- | --- |
| 1 | C1-S2-C4-C5 97°; C4-C5-O6-H18 9°; C4-C5-C7-C8 4°; C5-C7-C8-C9 -90°; hydrogen bond O6-H···O3 1.67 Å | 0.000 |
| 2 | C1-S2-C4-C5 96°; C4-C5-O6-H18 8°; C4-C5-C7-C8 110°; C5-C7-C8-C9 -102°; hydrogen bond O6-H···O3 1.67 Å | 0.027 |
| 3 | C1-S2-C4-C5 97°; C4-C5-O6-H18 8°; C4-C5-C7-C8 113°; C5-C7-C8-C9 81°; hydrogen bond O6-H···O3 1.67 Å | 0.028 |
| 4 | C1-S2-C4-C5 97°; C4-C5-O6-H18 10°; C4-C5-C7-C8 -109°; C5-C7-C8-C9 -80°; hydrogen bond O6-H···O3 1.68 Å | 0.036 |
| 5 | C1-S2-C4-C5 97°; C4-C5-O6-H18 10°; C4-C5-C7-C8 -105°; C5-C7-C8-C9 -66°; hydrogen bond O6-H···O3 1.67 Å | 0.040 |